Geometry, calculated (gas phase, Å, at the energy minimum)

**C=CC1(C=C)C[C@H]2CCC[C@@H]3N([Si](C)(C)CNC)CC[C@]231, C18H32N2Si**

Rotational constants (GHz): 0.420, 0.226, 0.187

53
C=CC1(C=C)C[C@H]2CCC[C@@H]3N([Si](C)(C)CNC)CC[C@]231 C18H32N2Si
C 0.940 2.951 1.396
C 1.529 1.802 1.070
C 1.561 0.574 1.919
C 2.960 0.241 2.356
C 4.053 0.968 2.124
C 0.591 0.476 3.129
C 0.354 -1.011 2.793
C -1.021 -1.627 3.000
C -2.047 -1.120 1.992
C -1.508 -1.287 0.577
C -0.300 -0.377 0.371
N 0.314 -0.521 -0.954
Si -0.152 0.372 -2.345
C 0.640 2.067 -2.447
C 0.347 -0.605 -3.857
C -2.012 0.655 -2.336
N -2.793 -0.544 -2.614
C -4.216 -0.267 -2.723
C 1.627 -1.163 -0.847
C 1.644 -1.735 0.565
C 0.834 -0.719 1.351
H 0.967 3.801 0.728
H 0.423 3.077 2.338
H 2.043 1.728 0.116
H 3.065 -0.675 2.928
H 5.016 0.647 2.494
H 4.015 1.899 1.576
H 0.997 0.719 4.110
H -0.308 1.067 2.953
H 1.103 -1.619 3.305
H -0.943 -2.712 2.888
H -1.350 -1.439 4.025
H -2.986 -1.660 2.116
H -2.268 -0.063 2.173
H -1.207 -2.327 0.414
H -2.260 -1.064 -0.180
H -0.635 0.655 0.530
H 0.306 2.704 -1.627
H 1.728 1.999 -2.394
H 0.385 2.562 -3.386
H 0.017 -0.105 -4.769
H -0.078 -1.610 -3.839
H 1.432 -0.707 -3.917
H -2.238 1.476 -3.039
H -2.300 1.033 -1.348
H -2.467 -0.973 -3.469
H -4.449 0.528 -3.445
H -4.748 -1.171 -3.013
H -4.592 0.049 -1.750
H 2.450 -0.444 -0.963
H 1.755 -1.933 -1.609
H 2.653 -1.875 0.949
H 1.132 -2.700 0.585

**C=CC1(C=C)C[C@H]2CCC[C@@H]3N([Si](C)(C)CNC)CC[C@@]231, C18H32N2Si**

Rotational constants (GHz): 0.369, 0.246, 0.223

53
C=CC1(C=C)C[C@H]2CCC[C@@H]3N([Si](C)(C)CNC)CC[C@@]231 C18H32N2Si
C -0.269 3.442 2.337
C -0.321 2.477 1.419
C 0.850 1.690 0.916
C 0.898 1.936 -0.569
C 1.879 2.532 -1.247
C 2.219 1.802 1.686
C 2.434 0.339 1.236
C 3.225 -0.930 1.471
C 2.876 -1.814 0.213
C 1.532 -1.484 -0.533
C 0.541 -1.129 0.559
N -0.907 -0.999 0.498
Si -1.984 -1.548 -0.709
C -3.693 -0.977 -0.224
C -1.971 -3.407 -0.927
C -1.507 -0.802 -2.371
N -1.785 0.631 -2.436
C -1.374 1.221 -3.701
C -1.250 -0.607 1.886
C 0.085 -0.110 2.546
C 0.941 0.131 1.300
H -1.154 3.995 2.614
H 0.658 3.710 2.825
H -1.267 2.255 0.934
H 0.004 1.611 -1.096
H 1.795 2.687 -2.314
H 2.784 2.883 -0.769
H 2.933 2.554 1.355
H 2.035 1.911 2.754
H 2.605 0.507 0.169
H 4.304 -0.775 1.508
H 2.934 -1.433 2.394
H 3.689 -1.721 -0.509
H 2.843 -2.861 0.515
H 1.227 -2.372 -1.088
H 1.663 -0.675 -1.252
H 0.743 -1.929 1.297
H -4.011 -1.429 0.716
H -3.731 0.107 -0.101
H -4.422 -1.258 -0.987
H -0.986 -3.760 -1.240
H -2.218 -3.911 0.010
H -2.691 -3.728 -1.682
H -1.978 -1.363 -3.195
H -0.428 -0.940 -2.500
H -2.775 0.788 -2.301
H -1.787 0.704 -4.576
H -0.286 1.180 -3.772
H -1.675 2.267 -3.737
H -1.653 -1.450 2.456
H -2.001 0.184 1.884
H 0.512 -0.898 3.166
H -0.087 0.765 3.168

**C=CC1(C=C)CC[C@H]2CC[C@H]2C1, C12H18**

Rotational constants (GHz): 1.607, 0.683, 0.670

30
C=CC1(C=C)CC[C@H]2CC[C@H]2C1 C12H18
C 2.203 -2.324 -1.544
C 1.952 -1.239 -0.812
C 0.620 -0.824 -0.234
C -0.372 -1.951 -0.344
C -1.391 -2.043 -1.196
C 0.842 -0.488 1.255
C -0.428 0.012 1.933
C -1.070 1.165 1.186
C -0.386 2.550 1.109
C -0.934 2.675 -0.332
C -1.067 1.133 -0.366
C 0.179 0.465 -0.949
H 1.429 -3.036 -1.790
H 3.198 -2.516 -1.919
H 2.765 -0.550 -0.600
H -0.193 -2.778 0.339
H -2.030 -2.914 -1.204
H -1.615 -1.262 -1.910
H 1.218 -1.374 1.771
H 1.628 0.270 1.317
H -1.143 -0.812 1.989
H -0.209 0.310 2.961
H -2.095 1.307 1.531
H 0.701 2.465 1.117
H -0.685 3.300 1.837
H -1.908 3.160 -0.340
H -0.297 3.136 -1.086
H -1.970 0.734 -0.825
H 0.037 0.271 -2.014
H 1.023 1.159 -0.881

**C=C[C@]1(/C=C/[C@@]2(N)CCS[C@H](C)CN2)CCNC1, C14H25N3S**

Rotational constants (GHz): 0.910, 0.155, 0.152

43
C=C[C@]1(/C=C/[C@@]2(N)CCS[C@H](C)CN2)CCNC1 C14H25N3S
C -2.731 2.456 0.760
C -2.630 1.369 -0.003
C -2.642 -0.067 0.450
C -1.334 -0.754 0.172
C -0.191 -0.157 -0.160
C 1.129 -0.855 -0.421
N 1.108 -2.304 -0.288
C 1.553 -0.559 -1.879
C 2.114 0.841 -2.099
S 3.912 0.954 -1.944
C 4.203 0.663 -0.178
C 5.710 0.510 -0.017
C 3.471 -0.546 0.402
N 2.042 -0.368 0.604
C -3.821 -0.790 -0.230
C -5.037 -0.357 0.594
N -4.526 -0.097 1.957
C -3.068 -0.245 1.917
H -2.721 3.443 0.320
H -2.820 2.402 1.837
H -2.538 1.499 -1.077
H -1.357 -1.834 0.286
H -0.176 0.924 -0.265
H 0.493 -2.722 -0.974
H 0.776 -2.551 0.636
H 2.301 -1.294 -2.177
H 0.678 -0.710 -2.517
H 1.644 1.579 -1.447
H 1.933 1.164 -3.124
H 3.874 1.554 0.366
H 6.242 1.364 -0.434
H 6.056 -0.390 -0.525
H 5.965 0.429 1.040
H 3.930 -0.756 1.374
H 3.629 -1.428 -0.218
H 1.822 0.581 0.866
H -3.669 -1.868 -0.145
H -3.914 -0.544 -1.287
H -5.481 0.547 0.173
H -5.805 -1.130 0.610
H -4.753 0.851 2.216
H -2.790 -1.254 2.233
H -2.579 0.451 2.596